## Conformers of N#C[C@H]1[C@H]2CC[C@@H](Cl)[C@H](B(O)O)[C@@H]2[C@@H](N)C[C@]1(C(N)=O)S(N)(=O)=O, calculated (gas phase, atoms numbered as in the SMILES, hydrogens last, from a machine-learned potential, ±0.1 kcal/mol)

conformer: shape | ΔE (kcal/mol)
1: C7-C9-B10-O11 116°; C9-B10-O11-H33 6°; C9-B10-O12-H34 170°; C13-C14-N15-H37 -165°; C16-C17-C18-N19 -2°; hydrogen bond N22-H···O20 2.22 Å | 0.00
2: C7-C9-B10-O11 -108°; C9-B10-O11-H33 -6°; C9-B10-O12-H34 -1°; C13-C14-N15-H37 -179°; C16-C17-C18-N19 -3°; hydrogen bond O11-H···O24 1.96 Å; hydrogen bond N22-H···O20 2.05 Å | 1.59
3: C7-C9-B10-O11 -88°; C9-B10-O11-H33 175°; C9-B10-O12-H34 0°; C13-C14-N15-H37 -175°; C16-C17-C18-N19 -168°; hydrogen bond N19-H···O24 2.06 Å | 3.90
4: C7-C9-B10-O11 176°; C9-B10-O11-H33 -178°; C9-B10-O12-H34 176°; C13-C14-N15-H37 53°; C16-C17-C18-N19 177° | 4.24